## Deprotonation enthalpies (computed, isolated molecules, 298.15 K, from a machine-learned potential, ±0.02 eV)

### N#CCC=CN=[N+]=[N-]

{"ion_formed": "N#C[CH-]C=CN=[N+]=[N-]", "atom": "C", "deprotonation_enthalpy_ev": 15.023}

### [N-]=[N+]=NC=CB(O)O

{"ion_formed": "[N-]=[N+]=NC=CB([O-])O", "atom": "O", "deprotonation_enthalpy_ev": 15.219}

### [N-]=[N+]=NC=CC(N)=O

{"ion_formed": "[N-]=[N+]=NC=CC([NH-])=O", "atom": "N", "deprotonation_enthalpy_ev": 15.294}